**Reaction enthalpies from bond strengths (computed, isolated molecules, 298.15 K, bond dissociation enthalpies in kJ/mol, machine-learned potential, ±2 kJ/mol)**

COC(C)(O)CC#N + hydrogen fluoride, F → COC(C)(O)F + acetonitrile, CC#N
Broken: C-C in COC(C)(O)CC#N 340.2, F-H in hydrogen fluoride, F 570.3
Formed: C-F in COC(C)(O)F 515.2, C-H in acetonitrile, CC#N 403.1
ΔH = 910.5 - 918.3 = -7.8 kJ/mol

C=CCC=C=CC + chloromethane, CCl → CC=C=CCC + vinyl chloride, C=CCl
Broken: C-C in C=CCC=C=CC 365.8, C-Cl in chloromethane, CCl 349.7
Formed: C-C in CC=C=CCC 322.7, C-Cl in vinyl chloride, C=CCl 396.0
ΔH = 715.5 - 718.7 = -3.2 kJ/mol